Isomers, calculated (isolated molecules, 298.15 K, ±2 kJ/mol)

C15H26N2O3:

isomer	relative enthalpy (kJ/mol)
NC[C@@]1(C(=O)NC2CCCCC2)CCCC[C@@H]1C(=O)O	0
O=C(N[C@@H]1CCCOC1)N[C@@]12CCCC[C@@H](CO)[C@@H]1C2	194

C11H21N:

isomer	relative enthalpy (kJ/mol)
CC[C@@H]1CCN[C@@H]2CCCC[C@@H]12	0
C=CN1CCC(C(C)(C)C)CC1	80
CC(C)(C)N1CC[C@@H](C2CC2)C1	140

C11H8N2O:

isomer	relative enthalpy (kJ/mol)
CC(=O)c1c[nH]c2cc(C#N)ccc12	0
CC(=O)c1ccc2c(C#N)c[nH]c2c1	3
C#Cc1c[nH]c2cc(C(N)=O)ccc12	92
C#Cc1ccc2c(C(N)=O)c[nH]c2c1	94
C#Cc1nc2ccc(C(C)=O)cc2[nH]1	139

C6H12O4S:

isomer	relative enthalpy (kJ/mol)
CS(=O)(=O)CCCCC(=O)O	0
CC[C@@H](CS(C)(=O)=O)C(=O)O	3
CC(=O)OCCCS(C)(=O)=O	33
COC(=O)CCCS(C)(=O)=O	39
C[S@@](=O)[C@H](CCCO)C(=O)O	67
CS(=O)(=O)OCCCCC=O	86
COC(=O)[C@@H](CO)C[S@@](C)=O	100
CCC/C=C\COS(=O)(=O)O	101
CS(=O)(=O)OC/C=C/CCO	129
CO[C@@H](CC=O)CS(C)(=O)=O	147
COC[C@@H](C=O)CS(C)(=O)=O	148
COCC[C@@H](C=O)S(C)(=O)=O	154